Calculated conformers (gas phase, atoms numbered as in the SMILES, hydrogens last, ±0.004 eV)

**O=C[C@H](S[C@@H]1CCCNC1)c1cccnn1**

conformer: shape, energy above the lowest (eV)
1: O1-C2-C3-S4 -101°; C2-C3-S4-C5 71°; C3-S4-C5-C6 -163°; C2-C3-C11-C12 163°; S4 on C5 equatorial, 0.000
2: O1-C2-C3-S4 -122°; C2-C3-S4-C5 -76°; C3-S4-C5-C6 -99°; C2-C3-C11-C12 -151°; S4 on C5 equatorial, 0.048
3: O1-C2-C3-S4 -113°; C2-C3-S4-C5 91°; C3-S4-C5-C6 -69°; C2-C3-C11-C12 171°; S4 on C5 equatorial, 0.057
4: O1-C2-C3-S4 -113°; C2-C3-S4-C5 67°; C3-S4-C5-C6 39°; C2-C3-C11-C12 67°; S4 on C5 equatorial, 0.081
5: O1-C2-C3-S4 -116°; C2-C3-S4-C5 167°; C3-S4-C5-C6 -155°; C2-C3-C11-C12 63°; S4 on C5 equatorial, 0.123

**CC(C)(C)[C@](C)(S)c1ccc(SCc2nn[nH]n2)nn1**

1: C1-C2-C5-C6 47°; C2-C5-S7-H33 -80°; C2-C5-C8-C9 -97°; C10-C11-S12-C13 170°; C11-S12-C13-C14 -61°, 0.000
2: C1-C2-C5-C6 -72°; C2-C5-S7-H33 166°; C2-C5-C8-C9 83°; C10-C11-S12-C13 180°; C11-S12-C13-C14 -176°, 0.001
3: C1-C2-C5-C6 167°; C2-C5-S7-H33 -80°; C2-C5-C8-C9 -98°; C10-C11-S12-C13 173°; C11-S12-C13-C14 -67°, 0.005
4: C1-C2-C5-C6 -72°; C2-C5-S7-H33 -80°; C2-C5-C8-C9 -97°; C10-C11-S12-C13 -180°; C11-S12-C13-C14 -177°, 0.010
5: C1-C2-C5-C6 -72°; C2-C5-S7-H33 -82°; C2-C5-C8-C9 -98°; C10-C11-S12-C13 -161°; C11-S12-C13-C14 86°, 0.029

**O=C[C@H]1C[C@H]2CS[C@H](Br)[C@H]2C[C@H]1O**

1: O1-C2-C3-C4 -119°; C11-C12-O13-H26 -174°; C2 on C3 equatorial; C6 on C5 equatorial; C8 on C10 axial; O13 on C12 axial; hydrogen bond O13-H···O1 2.09 Å, 0.000
2: O1-C2-C3-C4 -137°; C11-C12-O13-H26 67°; C2 on C3 axial; C6 on C5 axial; C8 on C10 equatorial; O13 on C12 equatorial; hydrogen bond O13-H···O1 2.05 Å, 0.051
3: O1-C2-C3-C4 13°; C11-C12-O13-H26 -62°; C2 on C3 equatorial; C6 on C5 equatorial; C8 on C10 axial; O13 on C12 axial, 0.110
4: O1-C2-C3-C4 148°; C11-C12-O13-H26 -68°; C2 on C3 equatorial; C6 on C5 equatorial; C8 on C10 axial; O13 on C12 axial, 0.137
5: O1-C2-C3-C4 14°; C11-C12-O13-H26 -59°; C2 on C3 axial; C6 on C5 axial; C8 on C10 equatorial; O13 on C12 equatorial, 0.155

**O=C[C@H]1C[C@H]2CS[C@H](Br)[C@H]2C[C@@H]1O**

1: O1-C2-C3-C4 -128°; C11-C12-O13-H26 173°; C2 on C3 equatorial; C6 on C5 equatorial; C8 on C10 axial; O13 on C12 equatorial; hydrogen bond O13-H···O1 2.15 Å, 0.000
2: O1-C2-C3-C4 -136°; C11-C12-O13-H26 64°; C2 on C3 axial; C6 on C5 axial; C8 on C10 equatorial; O13 on C12 axial, 0.071
3: O1-C2-C3-C4 -137°; C11-C12-O13-H26 165°; C2 on C3 axial; C6 on C5 axial; C8 on C10 equatorial; O13 on C12 axial, 0.096
4: O1-C2-C3-C4 -3°; C11-C12-O13-H26 59°; C2 on C3 equatorial; C6 on C5 equatorial; C8 on C10 axial; O13 on C12 equatorial, 0.097

**O=C[C@H]1C[C@H]2CS[C@H](Br)[C@@H]2C[C@H]1O**

1: O1-C2-C3-C4 -118°; C11-C12-O13-H26 -173°; C2 on C3 equatorial; C6 on C5 equatorial; C8 on C10 equatorial; O13 on C12 axial; hydrogen bond O13-H···O1 2.12 Å, 0.000
2: O1-C2-C3-C4 13°; C11-C12-O13-H26 -64°; C2 on C3 equatorial; C6 on C5 equatorial; C8 on C10 equatorial; O13 on C12 axial, 0.112

**CN(C)[C@H]1CCC=C[C@H]1C(=O)O**

1: C1-N2-C4-C5 167°; C8-C9-C10-O11 -29°; C9-C10-O12-H27 -2°; hydrogen bond O12-H···N2 1.69 Å, 0.000
2: C1-N2-C4-C5 48°; C8-C9-C10-O11 53°; C9-C10-O12-H27 -179°, 0.091
3: C1-N2-C4-C5 72°; C8-C9-C10-O11 -58°; C9-C10-O12-H27 -8°; hydrogen bond O12-H···N2 1.66 Å, 0.110
4: C1-N2-C4-C5 -56°; C8-C9-C10-O11 57°; C9-C10-O12-H27 179°, 0.146
5: C1-N2-C4-C5 -156°; C8-C9-C10-O11 -7°; C9-C10-O12-H27 177°, 0.197